## Geometry, calculated (isolated molecules, Å, at the energy minimum)

### C#CCCC(=O)OOC, C6H8O3

17
C6H8O3
O -1.230 0.918 -0.700
H 0.509 3.339 1.713
H -1.412 -1.679 0.067
O 0.366 2.923 -0.311
C -0.218 3.369 0.903
C -0.527 -1.794 -0.557
C 0.039 -3.128 -0.377
C 0.534 -4.215 -0.219
O 0.848 1.588 -0.069
H 0.961 -5.177 -0.085
C 0.491 -0.711 -0.212
H -0.859 -1.670 -1.588
H 1.371 -0.785 -0.850
H -0.503 4.398 0.696
C -0.108 0.662 -0.375
H 0.841 -0.820 0.814
H -1.102 2.782 1.147

Rotational constants (GHz): 6.204, 0.628, 0.599

### C=Cc1cccc(NC(=O)Cc2ccccc2)c1, C16H15NO

33
C16H15NO
H 5.440 0.676 1.671
C 5.198 -1.028 0.494
H 2.523 -1.065 -0.056
C 3.075 1.774 1.728
H -1.286 -2.018 -2.465
C 1.039 0.375 0.452
C 3.361 0.570 1.085
C 1.778 2.278 1.733
H -1.601 -2.863 -0.967
H -5.488 1.496 -0.357
C -3.316 -1.073 0.060
C -3.949 0.938 -1.747
H -4.924 -0.300 1.250
C -4.676 0.814 -0.568
C -0.055 -1.443 -0.861
C -2.579 -0.958 -1.120
H 6.239 -1.304 0.573
C 4.743 0.071 1.103
C -1.422 -1.876 -1.393
H 3.869 2.314 2.225
O 0.925 -2.133 -1.071
H -2.344 0.155 -2.938
H -0.936 0.190 -0.074
H 1.560 3.211 2.231
C -2.907 0.057 -2.019
H -4.194 1.715 -2.457
C 0.761 1.585 1.099
H -0.250 1.972 1.101
H 4.559 -1.673 -0.092
N -0.046 -0.273 -0.163
C 2.333 -0.132 0.444
C -4.359 -0.194 0.335
H -3.072 -1.858 0.764

Rotational constants (GHz): 0.906, 0.208, 0.180

### CC(=O)C/C=C/Cc1ccc(C)cc1, C13H16O

30
C13H16O
H -0.330 -0.519 1.308
H -0.054 3.424 2.270
H -1.741 3.236 -1.073
C 2.310 -2.304 0.121
H 0.071 2.338 0.855
H 1.896 -1.318 1.983
C -1.611 -0.884 -1.056
H -1.860 -1.284 -2.041
H -0.956 1.097 -1.776
H -3.377 3.284 -0.369
H -3.089 0.887 0.401
C -2.376 2.867 -0.267
C -0.250 -1.397 -0.650
C -1.642 0.614 -1.085
C 1.799 -2.590 -1.141
H 4.209 -3.221 -0.295
C 1.520 -1.554 0.995
C 0.263 -1.106 0.617
H 4.263 -1.981 0.958
H 0.112 4.079 0.627
H 0.159 -2.378 -2.509
C 3.666 -2.794 0.545
C 0.536 -2.142 -1.521
C -2.412 1.366 -0.299
C -1.824 3.318 1.076
O -2.559 3.656 1.977
H 3.579 -3.560 1.315
H -2.370 -1.244 -0.358
C -0.326 3.282 1.229
H 2.394 -3.167 -1.837

Rotational constants (GHz): 1.319, 0.297, 0.257

### CN(/C=C/c1cccs1)CCCO, C10H15NOS

28
C10H15NOS
H -1.058 -0.399 -0.771
S -1.733 -2.249 1.137
H -2.273 1.694 0.975
C 2.027 0.694 -1.520
C -0.185 2.836 -1.173
C 0.666 -1.188 0.158
O -2.007 2.034 0.119
H 2.336 1.358 -2.325
H 1.744 -1.167 0.243
H -1.221 1.252 -2.193
C -0.198 1.606 -2.081
C 0.024 -0.383 -0.715
H -0.813 3.607 -1.624
H 1.651 -3.105 1.995
H 0.168 1.882 -3.071
C 0.579 -3.015 1.899
H -0.082 -4.540 3.365
C -0.680 2.539 0.226
H 2.540 -0.260 -1.643
H -0.664 3.451 0.827
H -2.552 -3.911 2.730
C -0.009 -2.127 1.032
H 0.827 3.243 -1.105
N 0.602 0.495 -1.596
H -0.030 1.801 0.705
C -1.648 -3.483 2.331
C -0.357 -3.790 2.639
H 2.343 1.127 -0.563

Rotational constants (GHz): 1.316, 0.366, 0.313